C60(H)2 isomers (errors not measured), calculated

"place of the second group, from the first",energy above the best (kJ/mol)
2 bonds and 2.7 Å away in the same hexagon,160
6 bonds and 6.5 Å away,95

* * *

Two Br groups on C60 (errors not measured)

"place of the second group, from the first",energy above the best (kcal/mol)
5 bonds and 5.8 Å away,27.8
8 bonds and 7.4 Å away,23.2
5 bonds and 5.5 Å away,28.1
6 bonds and 6.4 Å away,15.7
2 bonds and 2.6 Å away in the same hexagon,28.5
4 bonds and 4.8 Å away,22.6
6 bonds and 6.5 Å away,28.2
3 bonds and 3.8 Å away,18.4
the neighbouring atom on a bond between two hexagons,1.9
6 bonds and 6.1 Å away,29.0
7 bonds and 6.9 Å away,24.4
5 bonds and 5.1 Å away,9.9
9 bonds and 7.5 Å away,30.0

* * *

{"place of the second group, from the first": "3 bonds and 3.9 Å away", "energy above the best (kcal/mol)": "24.1"}
{"place of the second group, from the first": "3 bonds and 3.0 Å away in the same hexagon", "energy above the best (kcal/mol)": "0.0"}
{"place of the second group, from the first": "4 bonds and 4.4 Å away", "energy above the best (kcal/mol)": "29.6"}
{"place of the second group, from the first": "7 bonds and 7.1 Å away", "energy above the best (kcal/mol)": "28.3"}
{"place of the second group, from the first": "4 bonds and 5.0 Å away", "energy above the best (kcal/mol)": "26.3"}
{"place of the second group, from the first": "the neighbouring atom on a bond between a pentagon and a hexagon", "energy above the best (kcal/mol)": "16.9"}

* * *

Two Cl groups on C60 (errors not measured)

| place of the second group, from the first | energy above the best (kJ/mol) |
| --- | --- |
| 3 bonds and 3.0 Å away in the same hexagon | 1 |
| 2 bonds and 2.5 Å away in the same pentagon | 124 |
| 4 bonds and 4.4 Å away | 130 |
| the neighbouring atom on a bond between a pentagon and a hexagon | 64 |
| 5 bonds and 5.8 Å away | 126 |
| 9 bonds and 7.6 Å away | 132 |
| 6 bonds and 6.2 Å away | 127 |
| 4 bonds and 5.0 Å away | 113 |
| 7 bonds and 7.2 Å away | 123 |
| 6 bonds and 6.4 Å away | 67 |
| 5 bonds and 5.1 Å away | 43 |
| 3 bonds and 3.9 Å away | 105 |

* * *

Two H groups on C60 (errors not measured)

| place of the second group, from the first | energy above the best (eV) |
| --- | --- |
| 2 bonds and 2.5 Å away in the same pentagon | 1.78 |
| 5 bonds and 5.6 Å away | 1.56 |
| the neighbouring atom on a bond between a pentagon and a hexagon | 0.82 |
| 7 bonds and 7.0 Å away | 1.39 |
| 6 bonds and 6.6 Å away | 1.60 |
| 5 bonds and 5.2 Å away | 0.73 |
| 3 bonds and 3.8 Å away | 1.11 |
| 4 bonds and 5.0 Å away | 1.48 |
| 4 bonds and 4.4 Å away | 1.66 |
| the neighbouring atom on a bond between two hexagons | 0.00 |
| 3 bonds and 3.1 Å away in the same hexagon | 0.28 |
| 5 bonds and 5.9 Å away | 1.58 |

* * *

"place of the second group, from the first",energy above the best (eV)
3 bonds and 4.0 Å away,1.38
4 bonds and 4.8 Å away,1.35
8 bonds and 7.5 Å away,1.30
7 bonds and 7.2 Å away,1.61
9 bonds and 7.6 Å away,1.71
5 bonds and 5.8 Å away,1.63